Calculated forces (±0.009 eV/Å), one bond to hydrogen stretched or pressed. Atoms in the order of the SMILES, hydrogens last

molecule	bond	relaxed length (Å)	length (Å)	force on H, away from its neighbour (eV/Å)	energy above the relaxed shape (eV)
C/C(N)=C/[Si](C)(C)C	C6–H16	1.091	1.200	-2.618	0.157
C=C(C)C(=O)/C=C\[C@@H](O)c1ccc(N)cc1	C15–H30	1.082	1.191	-2.751	0.165